**Conformers of N#CCCC(=O)Nc1nn(C(F)(F)F)nc1N (computed, isolated molecules, atoms numbered as in the SMILES, hydrogens last, ±0.4 kJ/mol)**

conformer,shape,relative energy (kJ/mol)
1,C2-C3-C4-C5 178°; C3-C4-C5-O6 -14°; C4-C5-N7-C8 173°; C5-N7-C8-N9 -145°; N9-N10-C11-F12 41°; hydrogen bond N17-H···O6 2.00 Å,0.0
2,C2-C3-C4-C5 180°; C3-C4-C5-O6 4°; C4-C5-N7-C8 176°; C5-N7-C8-N9 -145°; N9-N10-C11-F12 -162°; hydrogen bond N17-H···O6 2.01 Å,0.3
3,C2-C3-C4-C5 69°; C3-C4-C5-O6 31°; C4-C5-N7-C8 -173°; C5-N7-C8-N9 143°; N9-N10-C11-F12 -161°; hydrogen bond N17-H···O6 2.01 Å,1.2
4,C2-C3-C4-C5 -71°; C3-C4-C5-O6 -37°; C4-C5-N7-C8 -180°; C5-N7-C8-N9 148°; N9-N10-C11-F12 40°; hydrogen bond N17-H···O6 1.99 Å,2.0
5,C2-C3-C4-C5 -65°; C3-C4-C5-O6 -45°; C4-C5-N7-C8 7°; C5-N7-C8-N9 118°; N9-N10-C11-F12 -81°,12.2